Calculated positions (Å), relaxed molecules. Atoms in no particular order

atom x y z
H1 0.844 -1.075 0.845
H2 0.544 -1.300 -3.968
N3 -0.230 -0.811 -3.546
H4 -0.758 1.502 0.524
C5 -0.015 -0.523 0.465
H6 0.330 1.216 4.603
H7 0.986 1.389 0.427
H8 -1.107 -1.168 -3.890
C9 0.194 1.081 2.344
C10 0.265 1.147 3.545
C11 -0.098 -0.675 -0.986
C12 -0.163 -0.768 -2.187
H13 -0.897 -0.960 0.933
C14 0.105 0.948 0.891

SMILES: C#CCCC#CN

atom x y z
H1 -2.346 0.914 2.726
C2 -0.624 -0.331 0.008
C3 -1.995 0.132 2.050
O4 -0.205 -1.129 3.054
H5 0.806 2.009 -0.265
H6 2.528 2.504 -1.950
C7 2.386 0.581 -2.893
H8 -1.846 -2.336 4.052
C9 -1.384 -0.947 2.900
C10 0.783 -0.943 -1.941
O11 -2.322 -1.685 3.521
C12 2.039 1.540 -1.948
C13 1.757 -0.662 -2.886
H14 2.028 -1.409 -3.620
H15 0.281 -1.899 -1.918
C16 -0.991 0.693 1.065
C17 0.430 0.016 -0.988
O18 -1.188 -1.407 -0.029
C19 1.065 1.258 -0.997
H20 -1.397 1.575 0.565
H21 -2.866 -0.279 1.546
H22 3.145 0.799 -3.630
H23 -0.084 1.004 1.582

SMILES: O=C(O)CCC(=O)c1ccccc1

atom x y z
H1 1.611 -2.074 -0.771
C2 -2.359 1.610 -1.099
C3 0.029 1.438 -0.757
C4 0.078 2.814 -0.545
C5 1.255 -2.795 1.300
H6 1.100 -2.312 2.264
H7 0.498 0.915 1.575
H8 1.461 0.082 -1.613
H9 -3.307 1.137 -1.314
C10 -2.299 2.986 -0.893
O11 0.899 0.046 1.669
H12 -1.023 4.653 -0.447
H13 2.133 1.236 -0.465
H14 0.251 -4.251 0.043
C15 -1.079 3.587 -0.614
H16 1.029 3.285 -0.331
C17 -1.205 0.843 -1.029
H18 2.197 -3.346 1.368
C19 1.277 0.588 -0.666
C20 0.121 -3.777 1.017
C21 1.174 -0.443 0.417
H22 -3.199 3.583 -0.946
C23 1.367 -1.752 0.234
H24 -1.253 -0.229 -1.177
H25 -0.839 -3.261 1.011
H26 0.082 -4.563 1.770

SMILES: CC/C=C(\O)Cc1ccccc1